Enthalpies of isomers of C5H11NO4 (calculated, isolated molecules, 298.15 K, ±0.2 kcal/mol):

isomer: enthalpy above the lowest of these (kcal/mol)
NCC[C@H](O)[C@@H](O)C(=O)O: 3.1
NCC[C@H](O)[C@H](O)C(=O)O: 0.0